Conformers of N[C@H]1C[C@H]2NCO[C@H]12, calculated (isolated molecules, atoms numbered as in the SMILES, hydrogens last, ±0.4 kJ/mol)

conformer: shape | ΔE (kJ/mol)
1: H9-N1-C2-C3 180° | 0.0
2: H9-N1-C2-C3 -179° | 2.1
3: H9-N1-C2-C3 73° | 3.1
4: H9-N1-C2-C3 -44° | 4.8